# Enthalpies of homolysis, computed (gas phase, 298.15 K, some bonds left out, ±0.02 eV)

## NC(=O)C1CCC(C2CC2)CC1

bond: radicals formed; enthalpy of homolysis (eV)
C-C: N[C]=O + [CH]1CCC(C2CC2)CC1; 3.751
C-H: NC(=O)[C]1CCC(C2CC2)CC1 + [H] (hydrogen atom); 4.009
C-H: NC(=O)C1CC[C](C2CC2)CC1 + [H] (hydrogen atom); 4.229
C-N: [NH2] (amino radical) + O=[C]C1CCC(C2CC2)CC1; 4.259
C-C: NC(=O)C1CC[CH]CC1 + [CH]1CC1; 4.277
C-H: NC(=O)C1[CH]CC(C2CC2)CC1 + [H] (hydrogen atom); 4.284
C-H: NC(=O)C1C[CH]C(C2CC2)CC1 + [H] (hydrogen atom); 4.300
C-H: NC(=O)C1CCC([C]2CC2)CC1 + [H] (hydrogen atom); 4.616
C-H: NC(=O)C1CCC(C2[CH]C2)CC1 + [H] (hydrogen atom); 4.717
N-H: [NH]C(=O)C1CCC(C2CC2)CC1 + [H] (hydrogen atom); 4.843

## C=CC(SC=CC(=O)O)B(O)O

C-S: C=C[CH]B(O)O + O=C(O)C=C[S]; 2.298
C-H: C=C[C](SC=CC(=O)O)B(O)O + [H] (hydrogen atom); 3.446
C-C: [CH]=C (vinyl radical) + O=C(O)C=CS[CH]B(O)O; 3.764
C-B: C=C[CH]SC=CC(=O)O + O[B]O; 3.787
C-S: C=CC([S])B(O)O + [CH]=CC(=O)O; 3.834
O-H: C=CC(SC=CC([O])=O)B(O)O + [H] (hydrogen atom); 4.452
C-C: [CH]=CSC(C=C)B(O)O + O=[C]O; 4.606
C-H: C=CC(S[C]=CC(=O)O)B(O)O + [H] (hydrogen atom); 4.617
C-H: C=[C]C(SC=CC(=O)O)B(O)O + [H] (hydrogen atom); 4.651
C-O: C=CC(SC=C[C]=O)B(O)O + [OH] (hydroxyl radical); 4.706
C-H: [CH]=CC(SC=CC(=O)O)B(O)O + [H] (hydrogen atom); 4.823
C-H: C=CC(SC=[C]C(=O)O)B(O)O + [H] (hydrogen atom); 4.893
O-H: C=CC(SC=CC(=O)O)B([O])O + [H] (hydrogen atom); 5.037
B-O: C=CC([B]O)SC=CC(=O)O + [OH] (hydroxyl radical); 6.515

## N#CCOC(=O)C(O)C(N)=O

C-C: N#CCOC(=O)[CH]O + N[C]=O; 3.139
C-H: N#CCOC(=O)[C](O)C(N)=O + [H] (hydrogen atom); 3.372
C-O: [CH2]C#N + NC(=O)C(O)C([O])=O; 3.378
C-C: N#CCO[C]=O + NC(=O)[CH]O; 3.453
C-O: N#CCOC(=O)[CH]C(N)=O + [OH] (hydroxyl radical); 3.818
C-H: N#C[CH]OC(=O)C(O)C(N)=O + [H] (hydrogen atom); 3.987
C-O: N#CC[O] + NC(=O)C(O)[C]=O; 4.340
C-N: N#CCOC(=O)C(O)[C]=O + [NH2] (amino radical); 4.506
O-H: N#CCOC(=O)C([O])C(N)=O + [H] (hydrogen atom); 4.773
C-C: [C]#N + [CH2]OC(=O)C(O)C(N)=O; 4.989
N-H: N#CCOC(=O)C(O)C([NH])=O + [H] (hydrogen atom); 5.047

## O=CNc1cccnc1

C-N: [CH]=O (formyl radical) + [NH]c1cccnc1; 3.665
C-H: O=[C]Nc1cccnc1 + [H] (hydrogen atom); 4.090
C-H: O=CNc1[c]nccc1 + [H] (hydrogen atom); 4.592
C-H: O=CNc1cc[c]nc1 + [H] (hydrogen atom); 4.708
C-N: [NH]C=O + [c]1cccnc1; 4.834
C-H: O=CNc1c[c]cnc1 + [H] (hydrogen atom); 4.907
C-H: O=CNc1[c]ccnc1 + [H] (hydrogen atom); 4.912